Effects of one substituent (computed, gas phase, 298.15 K, ±2 kJ/mol):

Bond dissociation enthalpy:

substituent: molecule | product | bond dissociation enthalpy (kJ/mol)
- ethyl: CCc1cccc(OC)c1 | CCc1cc[c]c(OC)c1 + [H] | 472
- methyl: COc1cccc(C)c1 | COc1[c]ccc(C)c1 + [H] | 472
- tert-butyl: COc1cccc(C(C)(C)C)c1 | COc1[c]ccc(C(C)(C)C)c1 + [H] | 472
- cyclopropyl: COc1cccc(C2CC2)c1 | COc1[c]ccc(C2CC2)c1 + [H] | 472
- hydroxymethyl: COc1cccc(CO)c1 | COc1[c]ccc(CO)c1 + [H] | 473
- aminomethyl: COc1cccc(CN)c1 | COc1[c]ccc(CN)c1 + [H] | 473
- benzyl: COc1cccc(Cc2ccccc2)c1 | COc1[c]ccc(Cc2ccccc2)c1 + [H] | 474
- methylthio: COc1cccc(SC)c1 | COc1[c]ccc(SC)c1 + [H] | 474
- trifluoromethyl: COc1cccc(C(F)(F)F)c1 | COc1[c]ccc(C(F)(F)F)c1 + [H] | 474
- cyano: COc1cccc(C#N)c1 | COc1[c]ccc(C#N)c1 + [H] | 474
- chloro: COc1cccc(Cl)c1 | COc1[c]ccc(Cl)c1 + [H] | 475
- acetyl: COc1cccc(C(C)=O)c1 | COc1[c]ccc(C(C)=O)c1 + [H] | 475
- carbamoyl: COc1cccc(C(N)=O)c1 | COc1[c]ccc(C(N)=O)c1 + [H] | 475
- amino: COc1cccc(N)c1 | COc1[c]ccc(N)c1 + [H] | 475
- formyl: COc1cccc(C=O)c1 | COc1[c]ccc(C=O)c1 + [H] | 475
- methoxy: COc1cccc(OC)c1 | COc1[c]ccc(OC)c1 + [H] | 475
- fluoro: COc1cccc(F)c1 | COc1[c]ccc(F)c1 + [H] | 475
- dimethylamino: COc1cccc(N(C)C)c1 | COc1[c]ccc(N(C)C)c1 + [H] | 475
- nitro: COc1cccc([N+](=O)[O-])c1 | COc1[c]ccc([N+](=O)[O-])c1 + [H] | 476
- acetamido: COc1cccc(NC(C)=O)c1 | COc1[c]ccc(NC(C)=O)c1 + [H] | 478

substituent: molecule | product | bond dissociation enthalpy (kJ/mol)
- dimethylamino: CN(C)CSCF | CN(C)CS[CH]F + [H] | 399
- methyl: CCSCF | CCS[CH]F + [H] | 399
- ethyl: CCCSCF | CCCS[CH]F + [H] | 400
- tert-butyl: CC(C)(C)CSCF | CC(C)(C)CS[CH]F + [H] | 400
- isopropyl: CC(C)CSCF | CC(C)CS[CH]F + [H] | 400
- H: CSCF | CS[CH]F + [H] | 401
- hydroxy: OCSCF | OCS[CH]F + [H] | 403
- phenyl: FCSCc1ccccc1 | F[CH]SCc1ccccc1 + [H] | 404
- mercapto: FCSCS | F[CH]SCS + [H] | 405
- vinyl: C=CCSCF | C=CCS[CH]F + [H] | 405
- trifluoromethyl: FCSCC(F)(F)F | F[CH]SCC(F)(F)F + [H] | 406
- hydroxymethyl: OCCSCF | OCCS[CH]F + [H] | 406
- formyl: O=CCSCF | O=CCS[CH]F + [H] | 406
- methoxy: COCSCF | COCS[CH]F + [H] | 407
- fluoro: FCSCF | F[CH]SCF + [H] | 407
- acetyl: CC(=O)CSCF | CC(=O)CS[CH]F + [H] | 408
- nitro: O=[N+]([O-])CSCF | O=[N+]([O-])CS[CH]F + [H] | 409
- methylthio: CSCSCF | CSCS[CH]F + [H] | 409
- acetoxy: CC(=O)OCSCF | CC(=O)OCS[CH]F + [H] | 412
- methylsulfonyl: CS(=O)(=O)CSCF | CS(=O)(=O)CS[CH]F + [H] | 412

Deprotonation enthalpy:

substituent: molecule | product | deprotonation enthalpy (kJ/mol)
- carboxy: CN(C)CC(=O)CC(=O)O | CN(C)CC(=O)[CH-]C(=O)O | 1383
- nitro: CN(C)CC(=O)C[N+](=O)[O-] | CN(C)CC(=O)[CH-][N+](=O)[O-] | 1388
- cyano: CN(C)CC(=O)CC#N | CN(C)CC(=O)[CH-]C#N | 1407
- methylsulfonyl: CN(C)CC(=O)CS(C)(=O)=O | CN(C)CC(=O)[CH-]S(C)(=O)=O | 1418
- formyl: CN(C)CC(=O)CC=O | CN(C)CC(=O)[CH-]C=O | 1419
- acetyl: CC(=O)CC(=O)CN(C)C | CC(=O)[CH-]C(=O)CN(C)C | 1428
- nitroamino: CN(C)CC(=O)CN[N+](=O)[O-] | CN(C)CC(=O)[CH-]N[N+](=O)[O-] | 1435
- methoxycarbonyl: COC(=O)CC(=O)CN(C)C | COC(=O)[CH-]C(=O)CN(C)C | 1438
- phenyl: CN(C)CC(=O)Cc1ccccc1 | CN(C)CC(=O)[CH-]c1ccccc1 | 1460
- acetamido: CC(=O)NCC(=O)CN(C)C | CC(=O)N[CH-]C(=O)CN(C)C | 1466
- mercapto: CN(C)CC(=O)CS | CN(C)CC(=O)[CH-]S | 1478
- nitrosooxy: CN(C)CC(=O)CON=O | CN(C)CC(=O)[CH-]ON=O | 1481
- chloro: CN(C)CC(=O)CCl | CN(C)CC(=O)[CH-]Cl | 1482
- methylthio: CSCC(=O)CN(C)C | CS[CH-]C(=O)CN(C)C | 1488
- hydroxymethyl: CN(C)CC(=O)CCO | CN(C)CC(=O)[CH-]CO | 1489
- acetoxy: CC(=O)OCC(=O)CN(C)C | CC(=O)O[CH-]C(=O)CN(C)C | 1493
- fluoro: CN(C)CC(=O)CF | CN(C)CC(=O)[CH-]F | 1508
- tert-butyl: CN(C)CC(=O)CC(C)(C)C | CN(C)CC(=O)[CH-]C(C)(C)C | 1509
- dimethylamino: CN(C)CC(=O)CN(C)C | CN(C)[CH-]C(=O)CN(C)C | 1515
- H: CC(=O)CN(C)C | [CH2-]C(=O)CN(C)C | 1531